## Bonds broken and formed (computed, isolated molecules, 298.15 K, bond dissociation enthalpies in kJ/mol, from a machine-learned potential, ±2 kJ/mol)

Nc1ccnc(Br)n1 + hydrogen fluoride (F) → NF + Brc1ncccn1: ΔH 284.9 kJ/mol
  broken: N-C in Nc1ccnc(Br)n1 456.1, F-H in hydrogen fluoride (F) 570.3
  formed: N-F in NF 291.8, C-H in Brc1ncccn1 449.7

Nc1ccnc(C=O)n1 + hydrogen ([H][H]) → formaldehyde (C=O) + Nc1ccncn1: ΔH -2.8 kJ/mol
  broken: C-C in Nc1ccnc(C=O)n1 383.4, H-H in hydrogen ([H][H]) 435.4
  formed: C-H in formaldehyde (C=O) 368.5, C-H in Nc1ccncn1 453.1